Molecules relaxed and distorted, calculated positions (Å). Atoms in the order of the SMILES, hydrogens last

# O=C/C=C/OS(=O)(=O)O

Relaxed:
atom x y z
O1 3.361 0.785 1.774
C2 2.586 0.361 0.948
C3 1.176 0.753 0.884
C4 0.410 0.219 -0.065
O5 -0.912 0.592 -0.173
S6 -1.868 -0.270 -1.111
O7 -3.032 0.511 -1.244
O8 -1.121 -0.767 -2.197
O9 -2.170 -1.509 -0.195
H10 2.912 -0.366 0.184
H11 0.795 1.465 1.601
H12 0.756 -0.487 -0.808
H13 -2.894 -1.287 0.405

3.2 kcal/mol higher:
atom x y z
O1 3.334 0.786 1.760
C2 2.589 0.349 0.913
C3 1.185 0.756 0.899
C4 0.399 0.215 -0.068
O5 -0.917 0.593 -0.193
S6 -1.880 -0.267 -1.107
O7 -3.019 0.497 -1.223
O8 -1.118 -0.758 -2.194
O9 -2.140 -1.530 -0.216
H10 2.916 -0.382 0.200
H11 0.788 1.481 1.563
H12 0.756 -0.478 -0.823
H13 -2.877 -1.315 0.367

# CC(=O)c1cc(-c2ccc(C#N)cc2)[nH]n1

Relaxed:
atom x y z
C1 -1.745 2.344 4.065
C2 -0.514 1.720 3.472
O3 0.550 1.673 4.057
C4 -0.626 1.145 2.113
C5 0.395 0.519 1.370
C6 -0.207 0.150 0.186
C7 0.312 -0.541 -0.992
C8 -0.520 -1.328 -1.793
C9 -0.017 -1.977 -2.909
C10 1.334 -1.850 -3.233
C11 1.859 -2.524 -4.386
N12 2.278 -3.068 -5.318
C13 2.175 -1.072 -2.436
C14 1.663 -0.420 -1.326
N15 -1.502 0.559 0.288
N16 -1.779 1.172 1.441
H17 -1.509 2.723 5.054
H18 -2.099 3.150 3.424
H19 -2.546 1.609 4.118
H20 1.406 0.341 1.686
H21 -1.560 -1.464 -1.529
H22 -0.659 -2.591 -3.524
H23 3.219 -0.975 -2.694
H24 2.308 0.198 -0.718
H25 -2.214 0.505 -0.418

12.9 kcal/mol higher:
atom x y z
C1 -1.776 2.306 4.047
C2 -0.505 1.722 3.455
O3 0.546 1.703 4.058
C4 -0.655 1.151 2.113
C5 0.403 0.537 1.367
C6 -0.193 0.121 0.155
C7 0.318 -0.553 -0.992
C8 -0.516 -1.311 -1.795
C9 -0.049 -1.984 -2.930
C10 1.326 -1.879 -3.270
C11 1.855 -2.543 -4.396
N12 2.295 -3.072 -5.333
C13 2.172 -1.050 -2.404
C14 1.668 -0.459 -1.336
N15 -1.486 0.562 0.290
N16 -1.802 1.160 1.479
H17 -1.468 2.746 5.039
H18 -2.077 3.126 3.405
H19 -2.564 1.599 4.119
H20 1.385 0.331 1.717
H21 -1.546 -1.454 -1.568
H22 -0.661 -2.589 -3.539
H23 3.203 -0.965 -2.709
H24 2.286 0.204 -0.712
H25 -2.239 0.481 -0.452

# COCOCOCNC(C)=O

Relaxed:
atom x y z
C1 -0.593 1.576 -3.778
O2 -1.194 2.039 -2.581
C3 -0.273 2.182 -1.546
O4 0.263 0.951 -1.121
C5 -0.662 0.173 -0.407
O6 -0.889 0.685 0.883
C7 0.200 0.482 1.760
N8 0.202 -0.826 2.354
C9 0.974 -1.856 1.889
C10 0.762 -3.171 2.599
O11 1.759 -1.723 0.970
H12 -1.371 1.559 -4.536
H13 -0.179 0.576 -3.654
H14 0.205 2.254 -4.094
H15 -0.802 2.673 -0.731
H16 0.589 2.771 -1.868
H17 -0.232 -0.827 -0.364
H18 -1.630 0.170 -0.902
H19 0.092 1.227 2.543
H20 1.147 0.610 1.239
H21 -0.485 -1.029 3.058
H22 1.597 -3.825 2.379
H23 -0.153 -3.634 2.231
H24 0.668 -3.038 3.676

6.3 kcal/mol higher:
atom x y z
C1 -0.593 1.576 -3.778
O2 -1.194 2.039 -2.581
C3 -0.315 2.221 -1.481
O4 0.263 0.951 -1.121
C5 -0.662 0.173 -0.407
O6 -0.889 0.685 0.883
C7 0.200 0.482 1.760
N8 0.202 -0.826 2.354
C9 0.974 -1.856 1.889
C10 0.762 -3.171 2.599
O11 1.759 -1.723 0.970
H12 -1.371 1.559 -4.536
H13 -0.179 0.576 -3.654
H14 0.205 2.254 -4.094
H15 -0.802 2.673 -0.731
H16 0.589 2.771 -1.868
H17 -0.232 -0.827 -0.364
H18 -1.630 0.170 -0.902
H19 0.092 1.227 2.543
H20 1.147 0.610 1.239
H21 -0.485 -1.029 3.058
H22 1.597 -3.825 2.379
H23 -0.153 -3.634 2.231
H24 0.668 -3.038 3.676

# N#CC/C=N\CCCO

Relaxed:
atom x y z
N1 1.801 -2.642 -0.558
C2 1.077 -2.211 0.234
C3 0.167 -1.614 1.210
C4 0.702 -0.262 1.658
N5 0.225 0.892 1.447
C6 -0.978 1.089 0.656
C7 -0.608 1.660 -0.709
C8 0.230 0.712 -1.538
O9 -0.502 -0.498 -1.702
H10 -0.812 -1.542 0.749
H11 0.104 -2.277 2.074
H12 1.628 -0.315 2.227
H13 -1.588 1.817 1.190
H14 -1.574 0.186 0.519
H15 -0.056 2.591 -0.576
H16 -1.528 1.888 -1.248
H17 0.445 1.165 -2.509
H18 1.184 0.515 -1.042
H19 0.086 -1.154 -2.081

57.3 kcal/mol higher:
atom x y z
N1 1.844 -2.673 -0.475
C2 1.145 -2.248 0.236
C3 0.225 -1.647 1.240
C4 0.763 -0.289 1.569
N5 0.186 0.837 1.344
C6 -0.984 1.091 0.573
C7 -0.668 1.658 -0.715
C8 0.223 0.851 -1.526
O9 -0.536 -0.441 -1.655
H10 -0.802 -1.458 0.630
H11 0.046 -2.160 2.085
H12 1.694 -0.389 2.229
H13 -1.458 1.675 1.215
H14 -1.637 0.029 0.419
H15 -0.044 2.568 -0.570
H16 -1.558 1.791 -1.216
H17 0.439 1.169 -2.526
H18 1.072 0.449 -1.146
H19 0.022 -1.176 -2.079